Calculated geometry of OCC[C@@]1([C@H](Cl)c2ccccc2)COCc2ccccc21, C18H19ClO2 (isolated molecules, Å, at the energy minimum):

Rotational constants (GHz): 0.381, 0.259, 0.237

40
OCC[C@@]1([C@H](Cl)c2ccccc2)COCc2ccccc21 C18H19ClO2
O 2.483 -3.214 -0.397
C 1.532 -3.115 0.646
C 1.497 -1.759 1.341
C 0.873 -0.600 0.539
C 1.006 0.721 1.356
Cl 0.411 0.584 3.056
C 0.399 1.952 0.732
C -0.981 2.115 0.591
C -1.492 3.259 -0.009
C -0.639 4.258 -0.467
C 0.734 4.111 -0.315
C 1.246 2.965 0.284
C 1.716 -0.312 -0.727
O 1.352 -1.122 -1.829
C 0.059 -0.755 -2.273
C -0.957 -0.962 -1.185
C -2.283 -1.231 -1.522
C -3.226 -1.492 -0.540
C -2.829 -1.520 0.793
C -1.509 -1.259 1.132
C -0.560 -0.935 0.154
H 2.127 -2.735 -1.153
H 1.818 -3.864 1.384
H 0.531 -3.376 0.288
H 2.518 -1.484 1.621
H 0.937 -1.880 2.268
H 2.076 0.893 1.479
H -1.656 1.358 0.961
H -2.562 3.372 -0.112
H -1.042 5.148 -0.929
H 1.406 4.886 -0.655
H 2.316 2.856 0.406
H 1.611 0.734 -1.027
H 2.764 -0.517 -0.519
H -0.170 -1.384 -3.130
H 0.076 0.291 -2.604
H -2.569 -1.251 -2.567
H -4.251 -1.699 -0.811
H -3.544 -1.753 1.569
H -1.218 -1.284 2.171